Conformers, computed (isolated molecules, atoms numbered as in the SMILES, hydrogens last, machine-learned potential, ±0.004 eV)

COC(=O)C1(/N=C\c2ccccn2)CC1

conformer,shape,energy above the lowest (eV)
1,C1-O2-C3-O4 5°; O2-C3-C5-N6 14°; C3-C5-N6-C7 54°; N6-C7-C8-C9 -176°,0.000
2,C1-O2-C3-O4 4°; O2-C3-C5-N6 22°; C3-C5-N6-C7 45°; N6-C7-C8-C9 35°,0.014

C[C@@H]1CCC[C@@H](Cc2ccccc2)C1

conformer,shape,energy above the lowest (eV)
1,C5-C6-C7-C8 -173°; C6-C7-C8-C9 73°; C1 on C2 axial; C7 on C6 equatorial,0.000
2,C5-C6-C7-C8 -64°; C6-C7-C8-C9 105°; C1 on C2 axial; C7 on C6 equatorial,0.002
3,C5-C6-C7-C8 63°; C6-C7-C8-C9 90°; C1 on C2 axial; C7 on C6 equatorial,0.035
4,C5-C6-C7-C8 -64°; C6-C7-C8-C9 108°,0.194
5,C5-C6-C7-C8 -177°; C6-C7-C8-C9 -103°,0.198